## Computed conformers of O/C=C\C=N\OC(F)(F)F (gas phase, atoms numbered as in the SMILES, hydrogens last, machine-learned potential, ±0.1 kcal/mol)

conformer,shape,relative energy (kcal/mol)
1,H11-O1-C2-C3 0°; C2-C3-C4-N5 0°; C4-N5-O6-C7 -179°; N5-O6-C7-F8 61°; hydrogen bond O1-H···N5 1.85 Å,0.00
2,H11-O1-C2-C3 -180°; C2-C3-C4-N5 180°; C4-N5-O6-C7 180°; N5-O6-C7-F8 61°,5.30
3,H11-O1-C2-C3 0°; C2-C3-C4-N5 -180°; C4-N5-O6-C7 180°; N5-O6-C7-F8 61°,6.27